Computed forces (±0.9 kJ/mol/Å), one bond to hydrogen stretched or pressed. Atoms in the order of the SMILES, hydrogens last

molecule	bond	relaxed length (Å)	length (Å)	force on H, away from its neighbour (kJ/mol/Å)	energy above the relaxed shape (kJ/mol)
CCC/C(=N/CC#N)OC	C10–H20	1.090	0.959	609.9	34.6